Conformers of O=[N+]([O-])c1cncc(/C=C\[C@H]2CNCCCC[C@H]2F)n1, calculated (isolated molecules, atoms numbered as in the SMILES, hydrogens last, machine-learned potential, ±0.4 kJ/mol)

{"conformer": "1", "shape": "O1-N2-C4-C5 -177°; C7-C8-C9-C10 -164°; C9-C10-C11-C12 142°", "relative_energy_kj_per_mol": 0.00}
{"conformer": "2", "shape": "O1-N2-C4-C5 -167°; C7-C8-C9-C10 -39°; C9-C10-C11-C12 114°", "relative_energy_kj_per_mol": 8.82}
{"conformer": "3", "shape": "O1-N2-C4-C5 -178°; C7-C8-C9-C10 -37°; C9-C10-C11-C12 107°", "relative_energy_kj_per_mol": 10.07}
{"conformer": "4", "shape": "O1-N2-C4-C5 -175°; C7-C8-C9-C10 -35°; C9-C10-C11-C12 102°", "relative_energy_kj_per_mol": 11.58}
{"conformer": "5", "shape": "O1-N2-C4-C5 6°; C7-C8-C9-C10 -37°; C9-C10-C11-C12 105°", "relative_energy_kj_per_mol": 14.92}